# Conformers (calculated, gas phase, atoms numbered as in the SMILES, hydrogens last, ±0.004 eV)

## C[C@@]1([N+](=O)[O-])CCC[C@H](OC(=O)c2nn[nH]n2)C1

| conformer | shape | relative energy (eV) |
| --- | --- | --- |
| 1 | C1-C2-N3-O4 -75°; C8-C9-O10-C11 163°; C9-O10-C11-O12 -6°; O10-C11-C13-N14 -179°; C1 on C2 equatorial; N3 on C2 axial; O10 on C9 axial | 0.000 |
| 2 | C1-C2-N3-O4 66°; C8-C9-O10-C11 156°; C9-O10-C11-O12 -1°; O10-C11-C13-N14 1°; C1 on C2 axial; N3 on C2 equatorial; O10 on C9 equatorial | 0.088 |
| 3 | C1-C2-N3-O4 108°; C8-C9-O10-C11 82°; C9-O10-C11-O12 2°; O10-C11-C13-N14 4°; C1 on C2 equatorial; N3 on C2 axial; O10 on C9 axial | 0.099 |
| 4 | C1-C2-N3-O4 94°; C8-C9-O10-C11 82°; C9-O10-C11-O12 1°; O10-C11-C13-N14 2°; C1 on C2 axial; N3 on C2 equatorial; O10 on C9 equatorial | 0.100 |

## C[C@@]1(NC(=O)N[C@H]2CCNCN2)CCSC1

| conformer | shape | relative energy (eV) |
| --- | --- | --- |
| 1 | C1-C2-N3-C4 69°; C2-N3-C4-O5 -12°; N3-C4-N6-C7 170°; C4-N6-C7-C8 178°; N6 on C7 axial | 0.000 |
| 2 | C1-C2-N3-C4 76°; C2-N3-C4-O5 -19°; N3-C4-N6-C7 -11°; C4-N6-C7-C8 173°; N6 on C7 axial | 0.088 |
| 3 | C1-C2-N3-C4 83°; C2-N3-C4-O5 151°; N3-C4-N6-C7 -173°; C4-N6-C7-C8 173°; N6 on C7 axial | 0.157 |
| 4 | C1-C2-N3-C4 -68°; C2-N3-C4-O5 10°; N3-C4-N6-C7 -171°; C4-N6-C7-C8 76°; N6 on C7 axial | 0.185 |
| 5 | C1-C2-N3-C4 -177°; C2-N3-C4-O5 -6°; N3-C4-N6-C7 169°; C4-N6-C7-C8 77°; N6 on C7 axial | 0.190 |